Vibrations, calculated (gas phase, harmonic)

NC(=O)N1CC[C@@H]2CC[C@@H]([N+](=O)[O-])[C@]21NC[C@H]1CCCCS1, C14H24N4O3S:

Frequencies (harmonic, cm-1): 21, 34, 50, 61, 70, 99, 102, 119, 137, 147, 178, 184, 212, 219, 253, 266, 270, 317, 339, 364, 368, 373, 386, 407, 422, 446, 464, 492, 532, 551, 564, 610, 614, 635, 643, 674, 699, 715, 732, 771, 777, 811, 834, 840, 858, 874, 892, 913, 926, 941, 955, 964, 970, 992, 1005, 1014, 1018, 1027, 1050, 1082, 1098, 1113, 1126, 1130, 1142, 1154, 1162, 1185, 1190, 1194, 1202, 1229, 1243, 1246, 1254, 1266, 1276, 1286, 1290, 1305, 1308, 1317, 1321, 1333, 1344, 1362, 1374, 1376, 1378, 1390, 1401, 1408, 1414, 1449, 1471, 1474, 1480, 1484, 1489, 1504, 1506, 1507, 1522, 1523, 1551, 1610, 1636, 1740, 3011, 3023, 3027, 3028, 3035, 3045, 3052, 3053, 3067, 3072, 3074, 3075, 3080, 3082, 3085, 3096, 3104, 3123, 3128, 3142, 3184, 3485, 3583, 3700
Zero-point energy: 1037.1 kJ/mol
Entropy at 298.15 K (vibrations below 60 cm^-1 counted as 60): 619.1 J/(mol K)
Rotational constants (GHz): 0.433, 0.202, 0.193

NC(=O)N1CC[C@@H]2CCCC[C@H]21, C9H16N2O:

Frequencies (harmonic, cm-1): 62, 97, 147, 174, 194, 233, 322, 329, 367, 387, 431, 431, 476, 510, 557, 568, 603, 652, 780, 793, 815, 851, 876, 896, 909, 956, 962, 996, 1010, 1071, 1080, 1100, 1116, 1120, 1135, 1163, 1174, 1205, 1232, 1243, 1260, 1277, 1282, 1311, 1325, 1345, 1354, 1372, 1377, 1380, 1394, 1408, 1416, 1459, 1491, 1493, 1500, 1501, 1511, 1535, 1633, 1752, 2970, 2992, 3018, 3020, 3022, 3025, 3034, 3049, 3073, 3079, 3084, 3093, 3114, 3124, 3579, 3696
Zero-point energy: 660.2 kJ/mol
Entropy at 298.15 K (vibrations below 60 cm^-1 counted as 60): 423.2 J/(mol K)
Rotational constants (GHz): 1.703, 0.705, 0.529

NC(=O)N1CC[C@@H]2CO[C@@H](NS(=O)(=O)[C@@H]3CCCOCC3)C[C@@H]21, C14H25N3O5S:

Frequencies (harmonic, cm-1): 34, 39, 50, 59, 73, 85, 104, 125, 144, 154, 162, 188, 211, 218, 224, 245, 280, 292, 308, 332, 344, 363, 389, 396, 404, 420, 424, 463, 477, 493, 520, 528, 564, 576, 589, 602, 626, 653, 694, 763, 771, 775, 808, 826, 838, 852, 873, 893, 900, 907, 921, 932, 934, 946, 994, 1002, 1009, 1034, 1039, 1052, 1068, 1089, 1093, 1099, 1119, 1124, 1154, 1164, 1169, 1174, 1179, 1182, 1212, 1225, 1226, 1246, 1253, 1265, 1271, 1295, 1304, 1308, 1316, 1320, 1329, 1331, 1346, 1354, 1364, 1374, 1380, 1384, 1390, 1396, 1397, 1403, 1413, 1420, 1423, 1426, 1444, 1481, 1482, 1496, 1498, 1504, 1505, 1512, 1514, 1524, 1535, 1635, 1728, 2999, 3020, 3020, 3028, 3038, 3042, 3048, 3050, 3057, 3062, 3065, 3074, 3076, 3088, 3093, 3097, 3102, 3106, 3106, 3112, 3122, 3126, 3531, 3592, 3712
Zero-point energy: 1083.4 kJ/mol
Entropy at 298.15 K (vibrations below 60 cm^-1 counted as 60): 634.4 J/(mol K)
Rotational constants (GHz): 0.318, 0.208, 0.150

NC(=O)N1CC[C@@H]2CO[C@@H](NS(=O)(=O)[C@H]3CCCOCC3)C[C@@H]21, C14H25N3O5S:

Frequencies (harmonic, cm-1): 16, 28, 43, 49, 58, 75, 98, 110, 128, 150, 164, 182, 197, 206, 223, 231, 259, 315, 324, 330, 342, 364, 370, 394, 399, 409, 440, 459, 466, 497, 523, 530, 558, 572, 588, 598, 626, 643, 675, 741, 752, 774, 802, 818, 834, 842, 881, 886, 899, 904, 916, 941, 946, 955, 989, 990, 1011, 1036, 1057, 1062, 1068, 1083, 1092, 1094, 1127, 1128, 1150, 1159, 1165, 1176, 1178, 1182, 1212, 1220, 1226, 1244, 1256, 1270, 1286, 1294, 1297, 1308, 1311, 1321, 1326, 1332, 1346, 1352, 1365, 1376, 1379, 1388, 1390, 1392, 1398, 1409, 1414, 1420, 1429, 1434, 1444, 1472, 1482, 1490, 1490, 1502, 1504, 1506, 1510, 1519, 1536, 1634, 1747, 2995, 3003, 3019, 3027, 3032, 3040, 3041, 3050, 3056, 3060, 3061, 3071, 3075, 3087, 3090, 3099, 3099, 3105, 3109, 3111, 3113, 3124, 3583, 3591, 3710
Zero-point energy: 1081.8 kJ/mol
Entropy at 298.15 K (vibrations below 60 cm^-1 counted as 60): 643.4 J/(mol K)
Rotational constants (GHz): 0.506, 0.122, 0.110

NC(=O)N1CC[C@@H]2CO[C@H](NS(=O)(=O)[C@@H]3CCCOCC3)C[C@@H]21, C14H25N3O5S:

Frequencies (harmonic, cm-1): 16, 25, 35, 50, 57, 95, 98, 105, 135, 146, 173, 176, 193, 205, 215, 243, 256, 275, 322, 331, 341, 363, 385, 404, 412, 434, 449, 464, 492, 503, 510, 543, 564, 573, 574, 587, 594, 639, 668, 717, 748, 780, 804, 823, 829, 844, 868, 881, 896, 905, 917, 934, 944, 988, 996, 1005, 1021, 1036, 1044, 1059, 1086, 1092, 1096, 1128, 1130, 1142, 1147, 1157, 1173, 1177, 1178, 1194, 1211, 1218, 1222, 1246, 1248, 1266, 1286, 1289, 1292, 1294, 1310, 1311, 1324, 1328, 1344, 1355, 1363, 1379, 1385, 1386, 1388, 1392, 1394, 1402, 1409, 1414, 1421, 1431, 1466, 1475, 1480, 1483, 1490, 1502, 1504, 1506, 1509, 1519, 1536, 1634, 1755, 2994, 2994, 3004, 3031, 3036, 3039, 3044, 3048, 3051, 3059, 3061, 3064, 3068, 3077, 3092, 3097, 3098, 3101, 3106, 3108, 3112, 3123, 3582, 3588, 3696
Zero-point energy: 1081.6 kJ/mol
Entropy at 298.15 K (vibrations below 60 cm^-1 counted as 60): 642.2 J/(mol K)
Rotational constants (GHz): 0.523, 0.115, 0.102

NC(=O)N1CC[C@@H]2CO[C@H](NS(=O)(=O)[C@@H]3CCCOCC3)C[C@H]21, C14H25N3O5S:

Frequencies (harmonic, cm-1): 15, 20, 34, 56, 60, 77, 99, 114, 146, 165, 175, 194, 200, 219, 242, 269, 281, 306, 314, 327, 340, 365, 372, 377, 397, 434, 441, 466, 496, 502, 517, 539, 544, 554, 565, 580, 598, 622, 653, 697, 722, 780, 784, 815, 854, 860, 879, 886, 895, 906, 933, 964, 972, 980, 985, 1002, 1004, 1031, 1036, 1058, 1085, 1097, 1100, 1110, 1126, 1135, 1146, 1159, 1169, 1177, 1182, 1185, 1198, 1212, 1214, 1230, 1246, 1260, 1282, 1285, 1295, 1297, 1304, 1311, 1327, 1342, 1345, 1351, 1356, 1372, 1376, 1378, 1393, 1398, 1400, 1403, 1405, 1419, 1423, 1427, 1460, 1474, 1481, 1493, 1496, 1497, 1500, 1503, 1512, 1519, 1535, 1633, 1753, 2955, 2969, 2985, 2994, 3024, 3030, 3034, 3041, 3053, 3057, 3060, 3063, 3083, 3097, 3099, 3100, 3104, 3112, 3116, 3121, 3131, 3139, 3583, 3590, 3702
Zero-point energy: 1081.0 kJ/mol
Entropy at 298.15 K (vibrations below 60 cm^-1 counted as 60): 638.8 J/(mol K)
Rotational constants (GHz): 0.503, 0.114, 0.102